Calculated electron affinities of radicals (isolated molecules, 298.15 K, ±0.5 kcal/mol):

radical: anion | electron affinity (kcal/mol)
COCOC(=O)C([NH])C=O: COCOC(=O)C([NH-])C=O | 44.9
COCOC(=O)[C](N)C=O: COCOC(=O)[C-](N)C=O | 47.5
O=C(O)[CH]C1C(=O)OCC1Cc1ccccc1: O=C(O)[CH-]C1C(=O)OCC1Cc1ccccc1 | 53.7
O=C(O)C[C]1C(=O)OCC1Cc1ccccc1: O=C(O)C[C-]1C(=O)OCC1Cc1ccccc1 | 60.2
CS(=O)[CH]C(=O)C(=O)CC=O: CS(=O)[CH-]C(=O)C(=O)CC=O | 76.9
CS(=O)CC(=O)C(=O)[CH]C=O: CS(=O)CC(=O)C(=O)[CH-]C=O | 83.8
[O]C(=O)CC1C(=O)OCC1Cc1ccccc1: O=C([O-])CC1C(=O)OCC1Cc1ccccc1 | 91.3